Distorted molecules: computed positions (Å) and forces (eV/Å, ±0.009); atoms in the order of the SMILES, hydrogens last

O=C(O)NC(=S)N[N+](=O)[O-]:

Energy above the relaxed shape: 1.613 eV

atom,x (Å),y (Å),z (Å),Fx (eV/Å),Fy (eV/Å),Fz (eV/Å)
O1,0.042,2.258,2.011,1.495,-1.684,2.603
C2,-0.272,1.940,0.903,1.440,-0.207,3.663
O3,-0.798,2.875,0.280,-2.938,-1.252,-8.940
N4,-0.002,0.597,0.498,-0.373,0.212,-0.818
C5,-0.239,-0.023,-0.667,0.207,-0.173,0.425
S6,-0.940,0.600,-2.034,-0.106,0.852,0.439
N7,0.144,-1.355,-0.757,-0.073,0.103,-0.109
N8,0.749,-2.183,0.178,0.059,-0.061,0.094
O9,0.955,-3.308,-0.217,-0.016,0.047,0.002
O10,1.015,-1.730,1.278,-0.033,0.008,-0.077
H11,-1.012,2.255,-0.819,0.305,2.095,2.585
H12,0.439,0.052,1.230,0.015,0.087,0.109
H13,-0.029,-1.834,-1.629,0.018,-0.028,0.024

C=C(C)CC(=O)/C=C(\O)B(O)O:

Energy above the relaxed shape: 7.381 eV

atom,x (Å),y (Å),z (Å),Fx (eV/Å),Fy (eV/Å),Fz (eV/Å)
C1,-2.482,1.354,-0.409,0.673,-6.081,0.654
C2,-1.874,0.560,-1.376,2.015,3.990,2.864
C3,-1.216,1.302,-2.609,-5.772,-5.644,0.168
C4,-1.289,-0.737,-0.860,-8.684,-2.977,-5.361
C5,0.112,-0.819,-0.644,-5.628,0.105,1.925
O6,0.933,-0.959,-1.444,6.927,-0.829,-7.153
C7,0.353,-0.760,0.620,3.140,1.831,13.978
C8,1.778,-0.889,1.250,-10.039,2.564,-1.396
O9,2.618,-1.005,0.391,5.949,-0.528,-5.505
B10,2.040,-0.314,2.638,3.421,-2.327,0.707
O11,3.561,-0.328,2.872,-5.373,1.253,2.966
O12,0.989,-0.251,3.554,3.465,0.606,-0.509
H13,-2.869,0.936,0.582,0.803,0.143,-1.490
H14,-2.789,2.278,-0.522,-1.220,4.560,-1.153
H15,-1.453,2.263,-2.728,-1.632,3.697,0.003
H16,-0.242,1.266,-2.722,4.841,-1.017,-0.078
H17,-1.722,0.691,-3.435,1.081,1.105,0.374
H18,-2.171,-1.203,-0.135,3.142,1.239,-1.100
H19,-1.680,-1.473,-1.944,1.739,1.446,2.808
H20,-0.416,-0.292,1.520,1.826,-1.825,-3.098
H21,2.219,-0.828,-0.620,-0.183,-1.147,1.722
H22,4.185,-0.447,2.198,0.438,-0.292,-1.883
H23,1.540,-0.116,4.345,-0.928,0.128,0.558